**Calculated isomers of C17H30N2OSi (gas phase, 298.15 K, machine-learned potential, ±0.3 kcal/mol)**

| isomer | relative enthalpy (kcal/mol) |
| --- | --- |
| CO[C@@H]1CC[C@@H](C[C@H](Cc2cccnc2)[Si](C)(C)C)NC1 | 5.2 |
| CO[C@@H]1CC[C@H](C[C@@H](Cc2cccnc2)[Si](C)(C)C)NC1 | 3.9 |
| CO[C@@H]1CC[C@@H](C[C@@H](Cc2cccnc2)[Si](C)(C)C)NC1 | 1.6 |
| CO[C@@H]1CC[C@H](C[C@H](Cc2cccnc2)[Si](C)(C)C)NC1 | 0.0 |